Conformers, computed (gas phase, atoms numbered as in the SMILES, hydrogens last, ±0.1 kcal/mol)

Fc1c[nH]c(S)n1:

conformer: shape; ΔE (kcal/mol)
- 1: N4-C5-S6-H10 179°; 0.00
- 2: N4-C5-S6-H10 -1°; 1.42

10
Fc1c[nH]c(S)n1 conformer 1, 0.00 kcal/mol
F 1.4385 2.2478 0.3818
C 0.6639 1.2016 0.1505
C -0.5403 1.2042 -0.4822
N -0.9164 -0.1305 -0.4560
C 0.0661 -0.8162 0.1751
S -0.0306 -2.5447 0.4174
N 1.0492 -0.0315 0.5602
H -1.1334 1.9793 -0.9250
H -1.7592 -0.5165 -0.8389
H 1.1621 -2.5934 1.0170

10
Fc1c[nH]c(S)n1 conformer 2, 1.42 kcal/mol
F 1.3480 -2.1454 -1.2981
C 0.7260 -1.1434 -0.7016
C 0.9474 0.1842 -0.8985
N 0.0430 0.7893 -0.0378
C -0.6345 -0.1979 0.5958
S -1.8939 0.0322 1.7853
N -0.2414 -1.3925 0.2127
H 1.6203 0.7297 -1.5297
H -0.0816 1.7758 0.0892
H -1.8331 1.3680 1.7828

Fc1nc(C(F)(F)F)c[nH]1:

- 1: N3-C4-C5-F6 -179°; 0.00
- 2: N3-C4-C5-F6 1°; 1.92

12
Fc1nc(C(F)(F)F)c[nH]1 conformer 1, 0.00 kcal/mol
F 1.3118 -2.1436 -1.8026
C 0.8278 -1.2054 -1.0246
N -0.4157 -1.0321 -0.7352
C -0.3930 0.0677 0.1013
C -1.6461 0.6181 0.6793
F -1.3714 1.6909 1.4341
F -2.2749 -0.2680 1.4539
F -2.5099 0.9983 -0.2631
C 0.8724 0.5293 0.2947
N 1.6689 -0.3157 -0.4503
H 1.2641 1.3463 0.8693
H 2.6661 -0.2858 -0.5568

12
Fc1nc(C(F)(F)F)c[nH]1 conformer 2, 1.92 kcal/mol
F -0.0759 -1.6196 2.6426
C -0.1216 -0.9431 1.5194
N 0.8875 -0.4116 0.9176
C 0.3194 0.1730 -0.1970
C 1.1372 0.9150 -1.2004
F 2.4254 0.9045 -0.8931
F 0.7487 2.1957 -1.2999
F 1.0016 0.3864 -2.4266
C -1.0284 -0.0244 -0.2353
N -1.3071 -0.7589 0.8977
H -1.7863 0.2777 -0.9328
H -2.2005 -1.0947 1.2078

N#Cc1c[nH]c(CO)n1:

conformer: shape | ΔE (kcal/mol)
- 1: N5-C6-C7-O8 0°; C6-C7-O8-H14 -180° | 0.00
- 2: N5-C6-C7-O8 31°; C6-C7-O8-H14 76° | 0.26

14
N#Cc1c[nH]c(CO)n1 conformer 1, 0.00 kcal/mol
N -1.4294 3.6164 1.8941
C -1.1101 2.6517 1.3390
C -0.7456 1.4683 0.6356
C -1.4253 0.8944 -0.4071
N -0.6897 -0.2083 -0.7384
C 0.3790 -0.2537 0.0980
C 1.3967 -1.3394 0.0107
O 0.9968 -2.1895 -1.0537
N 0.3854 0.7419 0.9465
H -2.3297 1.1740 -0.9131
H -0.8714 -0.8816 -1.4616
H 2.3773 -0.8981 -0.1749
H 1.4330 -1.8761 0.9601
H 1.6331 -2.9000 -1.1352

14
N#Cc1c[nH]c(CO)n1 conformer 2, 0.26 kcal/mol
N -2.3400 -3.4241 -0.9961
C -1.6641 -2.5047 -0.8001
C -0.8280 -1.3704 -0.5930
C -0.1884 -0.6382 -1.5593
N 0.4759 0.3394 -0.8741
C 0.2136 0.1670 0.4507
C 0.8203 1.0503 1.4907
O 1.0374 2.3605 0.9918
N -0.5753 -0.8560 0.6623
H -0.1649 -0.7296 -2.6287
H 1.0339 1.0830 -1.2557
H 1.8015 0.6729 1.7738
H 0.1848 1.0347 2.3751
H 0.1934 2.8152 0.9626

N#Cc1c[nH]c(Cc2ccccc2)n1:

- 1: N5-C6-C7-C8 17°; C6-C7-C8-C9 -97° | 0.00
- 2: N5-C6-C7-C8 29°; C6-C7-C8-C9 -95° | 0.03
- 3: N5-C6-C7-C8 -41°; C6-C7-C8-C9 -65° | 0.17